## Vibrations of C[P@](CS(=O)(=O)Nc1cnncn1)c1nn[nH]n1, C6H9N8O2PS, computed (gas phase, harmonic)

Frequencies (harmonic, cm-1): 21, 40, 45, 58, 89, 132, 139, 159, 166, 184, 201, 239, 259, 296, 314, 333, 336, 375, 385, 459, 493, 528, 553, 562, 600, 623, 679, 695, 724, 732, 752, 788, 797, 799, 853, 908, 923, 925, 948, 985, 1014, 1024, 1054, 1065, 1140, 1155, 1167, 1176, 1188, 1233, 1237, 1254, 1294, 1325, 1340, 1365, 1399, 1408, 1412, 1444, 1458, 1468, 1484, 1495, 1577, 1606, 3053, 3055, 3116, 3143, 3161, 3202, 3232, 3576, 3653
Zero-point energy: 5.088 eV
Entropy at 298.15 K (vibrations below 60 cm^-1 counted as 60): 549.2 J/(mol K)
Rotational constants (GHz): 0.510, 0.373, 0.257